**Conformers, computed (isolated molecules, atoms numbered as in the SMILES, hydrogens last, ±0.1 kcal/mol)**

CN(/C=C/S)CCCO:

conformer  shape                                                                                     energy above the lowest (kcal/mol)
1          C1-N2-C3-C4 8°; C3-C4-S5-H15 -112°; C1-N2-C6-C7 -72°; N2-C6-C7-C8 -59°; C6-C7-C8-O9 71°   0.00
2          C1-N2-C3-C4 9°; C3-C4-S5-H15 -114°; C1-N2-C6-C7 -157°; N2-C6-C7-C8 62°; C6-C7-C8-O9 -70°  1.02
3          C1-N2-C3-C4 -6°; C3-C4-S5-H15 -2°; C1-N2-C6-C7 72°; N2-C6-C7-C8 60°; C6-C7-C8-O9 -70°     1.63
4          C1-N2-C3-C4 136°; C3-C4-S5-H15 7°; C1-N2-C6-C7 148°; N2-C6-C7-C8 -64°; C6-C7-C8-O9 69°    2.83
5          C1-N2-C3-C4 145°; C3-C4-S5-H15 16°; C1-N2-C6-C7 139°; N2-C6-C7-C8 -62°; C6-C7-C8-O9 -60°  3.75

CN(/C=C\S)CCO:

conformer  shape                                                                                       energy above the lowest (kcal/mol)
1          C1-N2-C3-C4 79°; C3-C4-S5-H14 9°; C1-N2-C6-C7 -162°; N2-C6-C7-O8 60°; C6-C7-O8-H19 -47°     0.00
2          C1-N2-C3-C4 -164°; C3-C4-S5-H14 5°; C1-N2-C6-C7 79°; N2-C6-C7-O8 51°; C6-C7-O8-H19 -48°     0.29
3          C1-N2-C3-C4 -74°; C3-C4-S5-H14 -14°; C1-N2-C6-C7 77°; N2-C6-C7-O8 56°; C6-C7-O8-H19 -39°    0.93
4          C1-N2-C3-C4 -17°; C3-C4-S5-H14 157°; C1-N2-C6-C7 79°; N2-C6-C7-O8 57°; C6-C7-O8-H19 -45°    2.07
5          C1-N2-C3-C4 -160°; C3-C4-S5-H14 18°; C1-N2-C6-C7 84°; N2-C6-C7-O8 -70°; C6-C7-O8-H19 -180°  2.72

CN(/C=C/S)CN:

conformer  shape                                                                    energy above the lowest (kcal/mol)
1          C1-N2-C3-C4 6°; C3-C4-S5-H13 -109°; C1-N2-C6-N7 67°; N2-C6-N7-H16 -63°   0.00
2          C1-N2-C3-C4 7°; C3-C4-S5-H13 -107°; C1-N2-C6-N7 62°; N2-C6-N7-H16 -169°  1.09
3          C1-N2-C3-C4 5°; C3-C4-S5-H13 6°; C1-N2-C6-N7 66°; N2-C6-N7-H16 56°       2.12
4          C1-N2-C3-C4 6°; C3-C4-S5-H13 0°; C1-N2-C6-N7 62°; N2-C6-N7-H16 71°       3.40
5          C1-N2-C3-C4 138°; C3-C4-S5-H13 18°; C1-N2-C6-N7 149°; N2-C6-N7-H16 59°   4.45

CN(/C=C\S)CN:

conformer  shape                                                                     energy above the lowest (kcal/mol)
1          C1-N2-C3-C4 -155°; C3-C4-S5-H13 14°; C1-N2-C6-N7 -64°; N2-C6-N7-H16 -61°  0.00
2          C1-N2-C3-C4 -155°; C3-C4-S5-H13 137°; C1-N2-C6-N7 70°; N2-C6-N7-H16 86°   0.05
3          C1-N2-C3-C4 159°; C3-C4-S5-H13 88°; C1-N2-C6-N7 -77°; N2-C6-N7-H16 54°    0.23
4          C1-N2-C3-C4 -155°; C3-C4-S5-H13 13°; C1-N2-C6-N7 71°; N2-C6-N7-H16 53°    0.48
5          C1-N2-C3-C4 8°; C3-C4-S5-H13 -132°; C1-N2-C6-N7 69°; N2-C6-N7-H16 -62°    0.65

CN(/C=C/[N+](=O)[O-])CC(F)F:

conformer  shape                                                                      energy above the lowest (kcal/mol)
1          C1-N2-C3-C4 2°; C3-C4-N5-O6 0°; C1-N2-C8-C9 78°; N2-C8-C9-F10 -63°         0.00
2          C1-N2-C3-C4 174°; C3-C4-N5-O6 1°; C1-N2-C8-C9 -91°; N2-C8-C9-F10 -177°     0.50
3          C1-N2-C3-C4 4°; C3-C4-N5-O6 -1°; C1-N2-C8-C9 75°; N2-C8-C9-F10 -178°       0.89
4          C1-N2-C3-C4 -171°; C3-C4-N5-O6 2°; C1-N2-C8-C9 81°; N2-C8-C9-F10 -62°      1.77
5          C1-N2-C3-C4 -172°; C3-C4-N5-O6 -178°; C1-N2-C8-C9 83°; N2-C8-C9-F10 -176°  2.24

CN(/C=C\[N+](=O)[O-])CCC#N:

conformer  shape                                                                    energy above the lowest (kcal/mol)
1          C1-N2-C3-C4 179°; C3-C4-N5-O6 -170°; C1-N2-C8-C9 91°; N2-C8-C9-C10 -67°  0.00
2          C1-N2-C3-C4 -172°; C3-C4-N5-O6 13°; C1-N2-C8-C9 80°; N2-C8-C9-C10 -68°   0.11
3          C1-N2-C3-C4 -17°; C3-C4-N5-O6 -22°; C1-N2-C8-C9 81°; N2-C8-C9-C10 -179°  1.31
4          C1-N2-C3-C4 16°; C3-C4-N5-O6 22°; C1-N2-C8-C9 -86°; N2-C8-C9-C10 -68°    1.61
5          C1-N2-C3-C4 19°; C3-C4-N5-O6 -162°; C1-N2-C8-C9 76°; N2-C8-C9-C10 64°    1.86